Conformers (computed, gas phase, atoms numbered as in the SMILES, hydrogens last, ±0.1 kcal/mol)

**Nc1ccc([C@@H]2C(=O)N[C@H]2C2CCC2)cc1**

conformer: shape | relative energy (kcal/mol)
- 1: H17-N1-C2-C3 -155°; C4-C5-C6-C7 2°; N9-C10-C11-C12 -77° | 0.00
- 2: H17-N1-C2-C3 -155°; C4-C5-C6-C7 -23°; N9-C10-C11-C12 49° | 0.12
- 3: H17-N1-C2-C3 -28°; C4-C5-C6-C7 176°; N9-C10-C11-C12 -77° | 0.13
- 4: H17-N1-C2-C3 27°; C4-C5-C6-C7 -136°; N9-C10-C11-C12 -180° | 0.14
- 5: H17-N1-C2-C3 -156°; C4-C5-C6-C7 28°; N9-C10-C11-C12 -79° | 0.38

**Nc1ccc([C@@H]2C(=O)N[C@@H]2CCl)cc1**

- 1: H15-N1-C2-C3 156°; C4-C5-C6-C7 -180°; N9-C10-C11-Cl12 68° | 0.00
- 2: H15-N1-C2-C3 -27°; C4-C5-C6-C7 -168°; N9-C10-C11-Cl12 176° | 1.05
- 3: H15-N1-C2-C3 156°; C4-C5-C6-C7 -9°; N9-C10-C11-Cl12 -42° | 3.16